Computed conformers (isolated molecules, atoms numbered as in the SMILES, hydrogens last, ±0.4 kJ/mol):

CC(C)c1ccc2nc3ncc(CO)cc3cc2c1

conformer: shape, relative energy (kJ/mol)
- 1: C1-C2-C4-C5 63°; C11-C12-C13-O14 -164°; C12-C13-O14-H32 67°, 0.0
- 2: C1-C2-C4-C5 61°; C11-C12-C13-O14 179°; C12-C13-O14-H32 179°, 0.0
- 3: C1-C2-C4-C5 -117°; C11-C12-C13-O14 59°; C12-C13-O14-H32 56°, 2.6
- 4: C1-C2-C4-C5 63°; C11-C12-C13-O14 -59°; C12-C13-O14-H32 169°, 3.4

N#CC/C=C/CC=O

- 1: C2-C3-C4-C5 -4°; C4-C5-C6-C7 121°; C5-C6-C7-O8 -2°, 0.0
- 2: C2-C3-C4-C5 123°; C4-C5-C6-C7 -125°; C5-C6-C7-O8 -2°, 0.4
- 3: C2-C3-C4-C5 125°; C4-C5-C6-C7 131°; C5-C6-C7-O8 5°, 1.8
- 4: C2-C3-C4-C5 -2°; C4-C5-C6-C7 -27°; C5-C6-C7-O8 116°, 2.1
- 5: C2-C3-C4-C5 -121°; C4-C5-C6-C7 109°; C5-C6-C7-O8 113°, 3.2

N#CC/C=C\CC=O

- 1: C2-C3-C4-C5 37°; C4-C5-C6-C7 55°; C5-C6-C7-O8 -1°, 0.0
- 2: C2-C3-C4-C5 -116°; C4-C5-C6-C7 -78°; C5-C6-C7-O8 109°, 3.1
- 3: C2-C3-C4-C5 -117°; C4-C5-C6-C7 -131°; C5-C6-C7-O8 1°, 4.2
- 4: C2-C3-C4-C5 125°; C4-C5-C6-C7 -153°; C5-C6-C7-O8 -3°, 4.7

O=C(CCl)/N=C\CO

- 1: O1-C2-C3-Cl4 156°; O1-C2-N5-C6 -92°; N5-C6-C7-O8 -11°; C6-C7-O8-H14 -75°, 0.0
- 2: O1-C2-C3-Cl4 -120°; O1-C2-N5-C6 61°; N5-C6-C7-O8 -84°; C6-C7-O8-H14 64°; hydrogen bond O8-H···O1 2.12 Å, 1.4
- 3: O1-C2-C3-Cl4 -125°; O1-C2-N5-C6 82°; N5-C6-C7-O8 124°; C6-C7-O8-H14 -70°, 3.3
- 4: O1-C2-C3-Cl4 125°; O1-C2-N5-C6 -79°; N5-C6-C7-O8 130°; C6-C7-O8-H14 -71°, 5.6
- 5: O1-C2-C3-Cl4 -125°; O1-C2-N5-C6 71°; N5-C6-C7-O8 164°; C6-C7-O8-H14 176°, 7.4

CS(=O)(=O)[C@@H]1CCCCCN1

- 1: C1-S2-C5-C6 -177°, 0.0
- 2: C1-S2-C5-C6 -67°, 1.1
- 3: C1-S2-C5-C6 -169°, 4.3
- 4: C1-S2-C5-C6 59°, 4.3
- 5: C1-S2-C5-C6 -176°, 5.5

O=C(O)CC[C@@H](O)[C@@H](O)C(=O)O

- 1: O1-C2-O3-H13 0°; O1-C2-C4-C5 3°; C2-C4-C5-C6 -88°; C4-C5-C6-O7 -55°; C5-C6-O7-H19 173°; hydrogen bond O7-H···O11 1.94 Å; hydrogen bond O9-H···O1 1.83 Å; hydrogen bond O12-H···O9 1.87 Å, 0.0
- 2: O1-C2-O3-H13 -2°; O1-C2-C4-C5 -36°; C2-C4-C5-C6 108°; C4-C5-C6-O7 161°; C5-C6-O7-H19 170°; hydrogen bond O7-H···O11 1.91 Å; hydrogen bond O9-H···O1 1.78 Å; hydrogen bond O12-H···O9 1.86 Å, 15.8
- 3: O1-C2-O3-H13 179°; O1-C2-C4-C5 -4°; C2-C4-C5-C6 -85°; C4-C5-C6-O7 -54°; C5-C6-O7-H19 174°; hydrogen bond O7-H···O11 1.94 Å; hydrogen bond O9-H···O1 1.83 Å; hydrogen bond O12-H···O9 1.87 Å, 16.3
- 4: O1-C2-O3-H13 0°; O1-C2-C4-C5 6°; C2-C4-C5-C6 73°; C4-C5-C6-O7 70°; C5-C6-O7-H19 -177°; hydrogen bond O9-H···O11 2.02 Å, 17.4
- 5: O1-C2-O3-H13 0°; O1-C2-C4-C5 3°; C2-C4-C5-C6 72°; C4-C5-C6-O7 67°; C5-C6-O7-H19 53°; hydrogen bond O9-H···O7 2.29 Å; hydrogen bond O12-H···O9 1.92 Å, 24.8